Calculated bond dissociation enthalpies (gas phase, 298.15 K, machine-learned potential, ±0.5 kcal/mol):

CCC(C)CN(C)C

| bond | radicals formed | bond dissociation enthalpy (kcal/mol) |
| --- | --- | --- |
| C-C | [CH3] (methyl radical) + [CH2]C(C)CN(C)C | 89.0 |
| C-C | [CH2]C (ethyl radical) + C[CH]CN(C)C | 86.5 |
| C-C | CC[CH]CN(C)C + [CH3] (methyl radical) | 87.7 |
| C-C | C[CH]CC + [CH2]N(C)C | 79.1 |
| C-N | [CH2]C(C)CC + C[N]C | 79.3 |
| C-N | CCC(C)C[N]C + [CH3] (methyl radical) | 77.6 |
| C-H | [CH2]CC(C)CN(C)C + [H] (hydrogen atom) | 100.7 |
| C-H | C[CH]C(C)CN(C)C + [H] (hydrogen atom) | 98.8 |
| C-H | CC[C](C)CN(C)C + [H] (hydrogen atom) | 96.6 |
| C-H | [CH2]C(CC)CN(C)C + [H] (hydrogen atom) | 101.5 |
| C-H | CCC(C)[CH]N(C)C + [H] (hydrogen atom) | 92.1 |
| C-H | [CH2]N(C)CC(C)CC + [H] (hydrogen atom) | 92.2 |

C=C=CCc1ccc(F)cc1

| bond | radicals formed | bond dissociation enthalpy (kcal/mol) |
| --- | --- | --- |
| C-C | [CH]=C=C + [CH2]c1ccc(F)cc1 | 67.3 |
| C-C | [CH2]C=C=C + Fc1cc[c]cc1 | 90.5 |
| C-F | C=C=CCc1cc[c]cc1 + [F] (fluorine atom) | 126.6 |
| C-H | [CH]=C=CCc1ccc(F)cc1 + [H] (hydrogen atom) | 90.1 |
| C-H | C=C=[C]Cc1ccc(F)cc1 + [H] (hydrogen atom) | 88.7 |
| C-H | C=C=C[CH]c1ccc(F)cc1 + [H] (hydrogen atom) | 79.5 |
| C-H | C=C=CCc1[c]cc(F)cc1 + [H] (hydrogen atom) | 113.0 |
| C-H | C=C=CCc1c[c]c(F)cc1 + [H] (hydrogen atom) | 114.9 |

Cc1ccc(COB(O)O)cc1

| bond | radicals formed | bond dissociation enthalpy (kcal/mol) |
| --- | --- | --- |
| C-C | [CH3] (methyl radical) + OB(O)OCc1cc[c]cc1 | 103.0 |
| C-C | Cc1cc[c]cc1 + [CH2]OB(O)O | 100.3 |
| C-O | [CH2]c1ccc(C)cc1 + [O]B(O)O | 83.4 |
| B-O | Cc1ccc(C[O])cc1 + O[B]O | 135.6 |
| B-O | Cc1ccc(CO[B]O)cc1 + [OH] (hydroxyl radical) | 148.4 |
| C-H | [CH2]c1ccc(COB(O)O)cc1 + [H] (hydrogen atom) | 89.1 |
| C-H | Cc1[c]cc(COB(O)O)cc1 + [H] (hydrogen atom) | 112.1 |
| C-H | Cc1c[c]c(COB(O)O)cc1 + [H] (hydrogen atom) | 112.4 |
| C-H | Cc1ccc([CH]OB(O)O)cc1 + [H] (hydrogen atom) | 83.9 |
| O-H | Cc1ccc(COB([O])O)cc1 + [H] (hydrogen atom) | 119.3 |

N#Cc1c[nH]nn1

| bond | radicals formed | bond dissociation enthalpy (kcal/mol) |
| --- | --- | --- |
| C-C | [C]#N + [c]1c[nH]nn1 | 137.7 |
| C-H | N#Cc1[c][nH]nn1 + [H] (hydrogen atom) | 122.9 |
| N-H | N#CC1=C[N]N=N1 + [H] (hydrogen atom) | 110.2 |

CC1CN(C(F)(F)F)CCO1

| bond | radicals formed | bond dissociation enthalpy (kcal/mol) |
| --- | --- | --- |
| C-C | [CH3] (methyl radical) + FC(F)(F)N1C[CH]OCC1 | 90.4 |
| C-N | CC1C[N]CCO1 + F[C](F)F | 96.7 |
| C-F | CC1CN([C](F)F)CCO1 + [F] (fluorine atom) | 125.2 |
| C-H | [CH2]C1CN(C(F)(F)F)CCO1 + [H] (hydrogen atom) | 103.1 |
| C-H | C[C]1CN(C(F)(F)F)CCO1 + [H] (hydrogen atom) | 96.4 |
| C-H | CC1[CH]N(C(F)(F)F)CCO1 + [H] (hydrogen atom) | 96.5 |
| C-H | CC1CN(C(F)(F)F)[CH]CO1 + [H] (hydrogen atom) | 96.3 |
| C-H | CC1CN(C(F)(F)F)C[CH]O1 + [H] (hydrogen atom) | 97.6 |

O=CN1CCOCC1

| bond | radicals formed | bond dissociation enthalpy (kcal/mol) |
| --- | --- | --- |
| C-N | [CH]=O (formyl radical) + C1COCC[N]1 | 93.6 |
| C-H | O=[C]N1CCOCC1 + [H] (hydrogen atom) | 94.4 |
| C-H | O=CN1[CH]COCC1 + [H] (hydrogen atom) | 94.5 |
| C-H | O=CN1C[CH]OCC1 + [H] (hydrogen atom) | 97.3 |